Distorted molecules, calculated positions (Å) and forces (kcal/mol/Å, ±0.2). Atoms in the order of the SMILES, hydrogens last

# CC(=O)N/C=C\CO

Energy above the relaxed shape: 9.4 kcal/mol

17
positions, forces
C 0.531 1.920 2.037 28.7 -92.9 -10.3
C 0.198 1.816 0.567 0.7 -19.8 45.6
O 0.131 2.809 -0.088 -4.1 28.4 -37.8
N -0.022 0.545 0.111 3.7 -31.5 -5.8
C -0.242 0.292 -1.257 -16.0 -77.3 34.6
C -0.545 -0.965 -1.731 17.4 55.8 27.8
C -0.645 -2.179 -0.889 4.6 22.7 42.7
O 0.413 -2.257 0.124 -27.7 -1.8 -4.8
H 0.241 0.977 2.601 6.4 26.1 -13.9
H 0.071 2.725 2.453 -27.7 54.0 25.1
H 1.620 1.997 2.118 -3.8 4.3 1.7
H 0.124 -0.291 0.729 -4.4 31.6 -22.7
H -0.250 1.128 -1.860 4.1 36.9 -26.4
H -0.675 -1.029 -2.776 -5.3 -5.7 -21.9
H -0.640 -3.027 -1.509 0.5 -30.5 -14.2
H -1.556 -2.184 -0.264 6.4 -0.2 -10.1
H 1.238 -2.280 -0.338 16.5 0.0 -9.6

Bond to hydrogen, length, relaxed length, force on H away from its neighbour:
C1–H9 1.136 1.088 -30.2
C1–H10 1.016 1.086 65.6
C1–H11 1.095 1.090 -3.4
N4–H12 1.050 1.007 -39.1
C5–H13 1.031 1.079 45.3
C6–H14 1.055 1.079 22.7
C7–H15 1.050 1.090 33.0
C7–H16 1.105 1.090 -11.0
O8–H17 0.946 0.959 19.1

# N#C[C@@H](O)/C=C/c1ccc(C(F)(F)F)cc1

Energy above the relaxed shape: 56.4 kcal/mol

24
positions, forces
N -3.727 1.116 2.916 -77.3 -57.2 24.6
C -2.874 1.799 2.659 68.9 43.0 -18.5
C -1.700 2.579 2.262 -54.6 41.5 41.7
O -0.979 3.014 3.398 -94.4 158.5 -84.7
C -0.956 1.941 1.262 125.9 -84.4 -101.0
C -1.014 0.605 0.808 -100.7 77.1 110.7
C -0.234 -0.177 0.015 114.1 7.6 -97.6
C 1.126 0.349 -0.515 -87.9 27.2 75.0
C 1.844 -0.406 -1.352 47.3 14.8 -26.1
C 1.399 -1.601 -1.873 -73.0 -46.3 44.8
C 2.187 -2.494 -2.766 47.5 87.4 16.7
F 3.108 -1.702 -3.438 -15.6 -12.0 -3.1
F 2.935 -3.312 -2.077 8.0 -36.4 11.9
F 1.460 -3.093 -3.622 -23.0 -35.9 -34.7
C 0.172 -2.152 -1.342 10.9 57.4 -21.0
C -0.706 -1.371 -0.518 106.0 2.3 -20.2
H -2.131 3.481 1.846 1.0 12.4 -1.0
H -0.572 2.350 3.726 101.4 -163.2 82.2
H 0.007 2.489 0.873 -49.2 -12.5 20.5
H -1.896 0.040 1.254 21.1 16.0 -14.4
H 1.450 1.391 -0.122 -7.7 -49.8 -19.4
H 2.809 -0.022 -1.663 -1.0 -2.1 -3.7
H -0.199 -3.038 -1.789 -5.1 -20.0 -1.7
H -1.563 -1.782 -0.172 -62.6 -25.5 19.0

Bond to hydrogen, length, relaxed length, force on H away from its neighbour:
C3–H17 1.083 1.090 10.3
O4–H18 0.845 0.962 209.0
C5–H19 1.174 1.082 -53.0
C6–H20 1.138 1.084 -29.9
C8–H21 1.160 1.080 -53.5
C9–H22 1.084 1.079 -0.6
C15–H23 1.059 1.080 19.2
C16–H24 1.011 1.082 69.9

# Cc1ccc([C@@H]2C(=O)NC(=O)[C@@H]2B(O)O)cc1

Energy above the relaxed shape: 186.0 kcal/mol

29
positions, forces
C 2.845 0.106 3.080 -146.6 99.1 140.1
C 1.862 0.003 2.061 33.6 -62.8 -46.1
C 0.651 -0.305 2.439 -154.2 -3.1 107.0
C -0.481 -0.479 1.642 80.6 -12.3 -114.2
C -0.127 -0.595 0.300 35.1 -27.5 -16.9
C -1.144 -0.947 -0.750 -87.8 53.6 83.8
C -0.858 -1.610 -1.979 77.2 -100.6 65.0
O -0.164 -2.619 -1.918 -3.1 10.6 -34.8
N -1.554 -1.168 -2.992 12.1 -36.9 -50.6
C -2.148 -0.034 -2.879 39.0 34.1 223.1
O -2.844 0.568 -3.522 -104.7 87.2 -137.9
C -1.848 0.430 -1.270 -108.9 -88.1 -15.0
B -0.977 1.650 -1.335 41.7 53.5 47.4
O -0.004 1.818 -2.272 -148.8 -202.7 -36.8
O -0.969 2.558 -0.263 -37.7 -19.7 -12.3
C 1.318 -0.483 -0.114 -319.6 -54.4 -210.0
C 2.181 -0.236 0.644 173.4 93.0 287.3
H 2.657 -0.303 4.142 -2.8 -1.5 -46.4
H 3.758 0.112 2.928 200.3 -23.8 -52.8
H 2.786 1.249 3.379 0.1 -34.1 -5.4
H 0.103 -0.388 3.490 65.2 11.6 -24.2
H -1.418 -0.823 1.877 -47.3 -5.8 30.3
H -1.969 -1.742 -0.149 45.0 56.3 -43.6
H -1.362 -1.428 -3.887 13.0 -39.9 -65.3
H -3.013 0.504 -0.712 80.7 5.5 -39.2
H 0.477 2.487 -2.163 139.6 195.6 32.7
H -1.786 2.339 0.248 29.9 12.1 -7.6
H 1.417 -0.367 -1.160 9.3 -12.8 -25.6
H 3.082 0.133 0.431 85.6 14.0 -31.9

Bond to hydrogen, length, relaxed length, force on H away from its neighbour:
C1–H18 1.153 1.087 -41.7
C1–H19 0.926 1.088 206.1
C1–H20 1.183 1.090 -34.3
C3–H21 1.188 1.083 -52.3
C4–H22 1.025 1.083 52.1
C6–H23 1.294 1.094 -83.5
N9–H24 0.952 1.008 74.9
C12–H25 1.294 1.089 -89.3
O14–H26 0.831 0.960 242.5
O15–H27 0.988 0.955 -31.3
C16–H28 1.057 1.081 24.8
C17–H29 0.997 1.082 89.4

# C=C[C@@H](C=O)C[C@@H](C=C)C(F)(F)F

Energy above the relaxed shape: 9.1 kcal/mol

24
positions, forces
C 2.181 -0.908 -1.537 -18.0 42.8 29.9
C 1.466 0.212 -1.380 -7.5 2.9 20.7
C 1.076 0.836 -0.030 21.0 -20.2 6.0
C 1.849 2.122 0.139 6.4 -10.1 -7.3
O 1.350 3.196 0.310 -7.5 15.6 3.8
C -0.410 1.065 0.105 9.9 -10.6 53.8
C -1.177 -0.242 0.104 -17.0 7.0 23.8
C -0.859 -1.073 1.290 24.9 -41.7 25.2
C -0.263 -2.301 1.203 -31.8 52.4 -35.4
C -2.664 0.011 0.078 2.5 46.4 -1.3
F -3.076 0.671 1.183 4.6 1.4 -3.3
F -3.400 -1.055 0.005 -11.4 -29.3 -7.5
F -2.981 0.808 -0.981 0.5 -9.7 8.8
H 2.410 -1.226 -2.489 12.0 -20.5 -41.6
H 2.599 -1.374 -0.683 5.7 -15.1 12.5
H 1.083 0.759 -2.232 -0.1 -2.0 -3.5
H 1.443 0.179 0.815 -6.9 9.4 -21.3
H 2.944 2.017 0.062 2.5 -1.4 1.1
H -0.749 1.697 -0.634 -16.1 29.9 -42.9
H -0.611 1.629 1.050 4.5 -12.9 -13.3
H -0.971 -0.810 -0.760 7.7 -13.9 -27.3
H -1.069 -0.666 2.299 2.5 -3.3 -18.4
H -0.087 -2.748 0.222 2.3 3.0 8.2
H -0.058 -2.853 2.060 9.3 -20.0 29.2

Bond to hydrogen, length, relaxed length, force on H away from its neighbour:
C1–H14 1.029 1.080 47.5
C1–H15 1.059 1.083 19.0
C2–H16 1.082 1.085 1.8
C3–H17 1.132 1.096 -23.6
C4–H18 1.103 1.105 2.5
C6–H19 1.030 1.090 54.4
C6–H20 1.119 1.089 -18.5
C7–H21 1.054 1.092 31.4
C8–H22 1.108 1.085 -18.4
C9–H23 1.092 1.082 -8.2
C9–H24 1.040 1.080 36.5

# COC/C=C\[C@@H](O)CO

Energy above the relaxed shape: 7.0 kcal/mol

21
positions, forces
C 0.970 -2.823 0.533 -15.5 25.9 41.7
O 0.284 -1.812 -0.199 28.0 -16.2 -7.9
C -0.943 -1.494 0.378 -11.6 -10.0 33.7
C -1.610 -0.436 -0.407 -21.9 -2.6 -14.2
C -1.082 0.777 -0.551 -43.9 25.6 -36.5
C 0.182 1.196 0.049 28.4 36.9 10.8
O 1.284 0.779 -0.734 13.7 52.5 0.7
C 0.344 2.751 0.140 -12.0 -34.6 -7.6
O 0.322 3.302 -1.147 17.0 -7.2 -15.7
H 1.196 -2.464 1.583 -7.4 -5.8 -21.8
H 0.387 -3.728 0.626 -7.7 -6.2 -2.9
H 1.898 -3.042 0.087 21.4 -2.1 -19.7
H -1.570 -2.400 0.437 2.2 5.0 -0.3
H -0.777 -1.150 1.429 -2.1 -4.9 -11.4
H -2.550 -0.721 -0.916 15.7 8.9 6.9
H -1.605 1.528 -1.229 17.4 -23.6 22.1
H 0.278 0.820 1.058 0.6 -7.4 10.8
H 1.221 -0.135 -0.846 -5.8 -53.9 -5.9
H 1.263 2.993 0.669 2.0 -1.0 2.8
H -0.517 3.125 0.662 -6.2 8.9 8.8
H 0.970 2.765 -1.648 -12.2 11.9 5.7

Bond to hydrogen, length, relaxed length, force on H away from its neighbour:
C1–H10 1.132 1.094 -23.5
C1–H11 1.081 1.093 9.1
C1–H12 1.053 1.086 27.6
C3–H13 1.103 1.094 -5.4
C3–H14 1.118 1.098 -12.5
C4–H15 1.106 1.082 -18.8
C5–H16 1.139 1.083 -36.7
C6–H17 1.081 1.096 12.7
O7–H18 0.923 0.965 54.5
C8–H19 1.088 1.094 2.8
C8–H20 1.074 1.088 12.3
O9–H21 0.979 0.962 -17.5

# C=CCc1ncccc1P(C)C

Energy above the relaxed shape: 8.6 kcal/mol

26
positions, forces
C 0.971 3.161 0.633 9.1 -27.8 3.1
C 1.723 2.082 0.383 15.2 3.3 -20.8
C 1.702 0.787 1.149 5.4 28.9 42.9
C 1.384 -0.366 0.314 -30.6 -15.9 -29.5
N 2.402 -0.992 -0.236 19.4 -16.9 -6.0
C 2.196 -2.052 -1.047 -40.8 10.3 4.9
C 0.924 -2.533 -1.364 -20.5 17.4 19.7
C -0.199 -1.838 -0.751 28.9 -34.5 -45.0
C 0.037 -0.715 0.007 -9.4 -5.4 21.6
P -1.383 0.172 0.793 5.5 5.6 -0.1
C -2.686 -1.111 0.858 2.6 -23.4 4.3
C -1.966 1.082 -0.686 33.3 41.6 13.0
H 0.267 3.134 1.440 -6.9 3.7 6.8
H 1.055 4.030 0.031 0.1 14.3 -7.6
H 2.436 2.102 -0.472 -12.5 0.5 14.7
H 0.973 0.907 1.984 10.4 -5.2 -12.4
H 2.696 0.584 1.589 -8.7 6.3 -4.5
H 3.049 -2.511 -1.462 21.5 -8.2 -7.4
H 0.786 -3.400 -2.039 1.4 15.6 14.0
H -1.211 -2.195 -1.009 14.5 7.7 7.8
H -3.603 -0.665 1.242 1.9 1.9 3.9
H -2.386 -1.959 1.529 -6.2 18.6 -12.2
H -2.937 -1.522 -0.125 1.9 0.0 2.0
H -1.189 1.858 -0.971 -18.6 -20.8 8.9
H -2.117 0.460 -1.523 -6.8 -20.2 -23.1
H -2.861 1.628 -0.440 -10.0 2.6 1.0

Bond to hydrogen, length, relaxed length, force on H away from its neighbour:
C1–H13 1.071 1.082 9.6
C1–H14 1.060 1.080 16.0
C2–H15 1.113 1.085 -19.3
C3–H16 1.115 1.088 -16.6
C3–H17 1.106 1.090 -10.8
C6–H18 1.054 1.083 23.9
C7–H19 1.107 1.080 -20.9
C8–H20 1.104 1.081 -17.6
C11–H21 1.090 1.092 0.6
C11–H22 1.122 1.089 -23.0
C11–H23 1.095 1.090 -2.2
C12–H24 1.135 1.089 -29.2
C12–H25 1.054 1.090 31.2
C12–H26 1.077 1.090 9.9